Geometry (calculated, gas phase, Å, at the energy minimum)

18
C6H8ClNO2
H 1.073 -0.106 1.701
C 1.968 -2.571 1.097
O -0.295 0.618 -0.405
H -0.718 3.230 -2.329
H -0.652 1.550 -2.900
C -0.347 2.236 -2.111
H -1.207 0.778 1.424
H 0.093 -2.579 0.188
H -0.111 -1.264 2.299
H 0.739 2.230 -2.064
C -0.811 0.019 0.758
Cl -2.211 -1.012 0.326
C 0.286 -0.797 1.400
N 2.844 -3.115 1.619
C -0.925 1.763 -0.816
O -1.813 2.275 -0.198
H 1.225 -1.396 -0.453
C 0.861 -1.859 0.463
SMILES: CC(=O)O[C@@H](Cl)CCC#N